Conformers (calculated, isolated molecules, atoms numbered as in the SMILES, hydrogens last, machine-learned potential, ±0.1 kcal/mol)

**C[Si](C)(C)[C@@H]1C[C@@H]([N+](=O)[O-])[C@@H]2[C@H]1C[C@@H](CN)N2CO**

conformer  shape                                                                                                                                      energy above the lowest (kcal/mol)
1          C1-Si2-C5-C6 59°; C6-C7-N8-O9 -149°; C13-C14-C15-N16 58°; C14-C15-N16-H40 -165°; C14-N17-C18-O19 78°; hydrogen bond N16-H···O19 2.23 Å     0.00
2          C1-Si2-C5-C6 -61°; C6-C7-N8-O9 -150°; C13-C14-C15-N16 -69°; C14-C15-N16-H40 59°; C14-N17-C18-O19 -169°; hydrogen bond O19-H···O9 2.05 Å    0.54
3          C1-Si2-C5-C6 -61°; C6-C7-N8-O9 32°; C13-C14-C15-N16 -168°; C14-C15-N16-H40 -175°; C14-N17-C18-O19 -173°; hydrogen bond O19-H···O10 2.06 Å  0.90
4          C1-Si2-C5-C6 -60°; C6-C7-N8-O9 27°; C13-C14-C15-N16 61°; C14-C15-N16-H40 167°; C14-N17-C18-O19 -69°                                        0.98
5          C1-Si2-C5-C6 -61°; C6-C7-N8-O9 -150°; C13-C14-C15-N16 -164°; C14-C15-N16-H40 -63°; C14-N17-C18-O19 -173°; hydrogen bond O19-H···O9 2.03 Å  1.68

**C[Si](C)(C)[C@@H]1C[C@@H]([N+](=O)[O-])[C@@H]2[C@H]1C[C@H](CN)N2CO**

conformer  shape                                                                                                                                     energy above the lowest (kcal/mol)
1          C1-Si2-C5-C6 -59°; C6-C7-N8-O9 27°; C13-C14-C15-N16 -57°; C14-C15-N16-H40 -175°; C14-N17-C18-O19 -177°; hydrogen bond O19-H···O10 2.06 Å  0.00
2          C1-Si2-C5-C6 178°; C6-C7-N8-O9 31°; C13-C14-C15-N16 160°; C14-C15-N16-H40 158°; C14-N17-C18-O19 49°; hydrogen bond O19-H···N16 2.16 Å     0.31
3          C1-Si2-C5-C6 180°; C6-C7-N8-O9 -150°; C13-C14-C15-N16 65°; C14-C15-N16-H40 59°; C14-N17-C18-O19 -174°; hydrogen bond O19-H···O9 2.14 Å    1.20
4          C1-Si2-C5-C6 175°; C6-C7-N8-O9 -156°; C13-C14-C15-N16 64°; C14-C15-N16-H40 166°; C14-N17-C18-O19 -89°; hydrogen bond O19-H···O9 2.27 Å    2.00
5          C1-Si2-C5-C6 -60°; C6-C7-N8-O9 33°; C13-C14-C15-N16 178°; C14-C15-N16-H40 -51°; C14-N17-C18-O19 -171°; hydrogen bond O19-H···O10 2.20 Å   2.71

**C[Si](C)(C)[C@@H]1C[C@@H]([N+](=O)[O-])[C@H]2[C@@H]1C[C@@H](CN)N2CO**

conformer  shape                                                                                                                                       energy above the lowest (kcal/mol)
1          C1-Si2-C5-C6 174°; C6-C7-N8-O9 -136°; C13-C14-C15-N16 -160°; C14-C15-N16-H40 -162°; C14-N17-C18-O19 -49°; hydrogen bond O19-H···N16 2.16 Å  0.00
2          C1-Si2-C5-C6 52°; C6-C7-N8-O9 -179°; C13-C14-C15-N16 58°; C14-C15-N16-H40 177°; C14-N17-C18-O19 -62°                                        0.14
3          C1-Si2-C5-C6 51°; C6-C7-N8-O9 83°; C13-C14-C15-N16 58°; C14-C15-N16-H40 57°; C14-N17-C18-O19 -62°                                           1.35
4          C1-Si2-C5-C6 -67°; C6-C7-N8-O9 3°; C13-C14-C15-N16 -167°; C14-C15-N16-H40 163°; C14-N17-C18-O19 86°; hydrogen bond N16-H···O19 2.09 Å       1.64
5          C1-Si2-C5-C6 54°; C6-C7-N8-O9 -171°; C13-C14-C15-N16 -63°; C14-C15-N16-H40 173°; C14-N17-C18-O19 -64°                                       2.36

**C[Si](C)(C)[C@@H]1C[C@@H]([N+](=O)[O-])[C@H]2[C@@H]1C[C@H](CN)N2CO**

conformer  shape                                                                                                                                     energy above the lowest (kcal/mol)
1          C1-Si2-C5-C6 163°; C6-C7-N8-O9 -162°; C13-C14-C15-N16 170°; C14-C15-N16-H40 179°; C14-N17-C18-O19 -82°; hydrogen bond O19-H···N16 1.89 Å  0.00
2          C1-Si2-C5-C6 -66°; C6-C7-N8-O9 17°; C13-C14-C15-N16 -58°; C14-C15-N16-H40 -60°; C14-N17-C18-O19 -172°; hydrogen bond O19-H···O10 2.03 Å   0.66
3          C1-Si2-C5-C6 -69°; C6-C7-N8-O9 83°; C13-C14-C15-N16 64°; C14-C15-N16-H40 -176°; C14-N17-C18-O19 61°                                       1.46
4          C1-Si2-C5-C6 52°; C6-C7-N8-O9 80°; C13-C14-C15-N16 67°; C14-C15-N16-H40 -78°; C14-N17-C18-O19 -75°                                        1.56
5          C1-Si2-C5-C6 53°; C6-C7-N8-O9 44°; C13-C14-C15-N16 -177°; C14-C15-N16-H40 165°; C14-N17-C18-O19 -62°; hydrogen bond O19-H···N16 1.94 Å    1.95

**C[Si](C)(C)[C@@H]1C[C@]1(F)COc1ncc([N+](=O)[O-])s1**

conformer  shape                                                                                                 energy above the lowest (kcal/mol)
1          C1-Si2-C5-C6 -80°; C6-C7-C9-O10 -142°; C7-C9-O10-C11 171°; C9-O10-C11-N12 -1°; C13-C14-N15-O16 -180°  0.00
2          C1-Si2-C5-C6 161°; C6-C7-C9-O10 -141°; C7-C9-O10-C11 178°; C9-O10-C11-N12 -1°; C13-C14-N15-O16 0°     0.02
3          C1-Si2-C5-C6 131°; C6-C7-C9-O10 77°; C7-C9-O10-C11 -93°; C9-O10-C11-N12 -5°; C13-C14-N15-O16 0°       0.68
4          C1-Si2-C5-C6 -108°; C6-C7-C9-O10 73°; C7-C9-O10-C11 -177°; C9-O10-C11-N12 2°; C13-C14-N15-O16 0°      1.25

**C[Si](C)(C)[C@@H]1C[C@@H]1CC1CCCCCC1**

conformer  shape                                                    energy above the lowest (kcal/mol)
1          C1-Si2-C5-C6 167°; C6-C7-C8-C9 -146°; C7-C8-C9-C10 -64°  0.00
2          C1-Si2-C5-C6 46°; C6-C7-C8-C9 -147°; C7-C8-C9-C10 -55°   0.10
3          C1-Si2-C5-C6 -107°; C6-C7-C8-C9 92°; C7-C8-C9-C10 167°   0.34
4          C1-Si2-C5-C6 7°; C6-C7-C8-C9 78°; C7-C8-C9-C10 -177°     0.44
5          C1-Si2-C5-C6 -109°; C6-C7-C8-C9 82°; C7-C8-C9-C10 -162°  0.54